**Bonds broken and formed, computed (gas phase, 298.15 K, bond dissociation enthalpies in kJ/mol, machine-learned potential, ±2 kJ/mol)**

COCN1CC1C1CC1 + hydrogen bromide, Br → bromocyclopropane, BrC1CC1 + COCN1CC1
Broken: C-C in COCN1CC1C1CC1 444.3, Br-H in hydrogen bromide, Br 364.7
Formed: C-Br in bromocyclopropane, BrC1CC1 324.3, C-H in COCN1CC1 437.4
ΔH = 809.0 - 761.7 = 47.3 kJ/mol